## Deprotonation enthalpy by substituent, computed (gas phase, 298.15 K, from a machine-learned potential, ±0.5 kcal/mol)

| substituent | molecule | product | deprotonation enthalpy (kcal/mol) |
| --- | --- | --- | --- |
| ethyl | CCCCC[N+](=O)[O-] | CCCC[CH-][N+](=O)[O-] | 355.8 |
| mercapto | O=[N+]([O-])CCCS | O=[N+]([O-])[CH-]CCS | 350.0 |
| cyano | N#CCCC[N+](=O)[O-] | N#CCC[CH-][N+](=O)[O-] | 343.4 |
| H | CCC[N+](=O)[O-] | CC[CH-][N+](=O)[O-] | 356.6 |
| 4-aminophenyl | Nc1ccc(CCC[N+](=O)[O-])cc1 | Nc1ccc(CC[CH-][N+](=O)[O-])cc1 | 353.8 |
| trifluoromethyl | O=[N+]([O-])CCCC(F)(F)F | O=[N+]([O-])[CH-]CCC(F)(F)F | 346.9 |
| fluoro | O=[N+]([O-])CCCF | O=[N+]([O-])[CH-]CCF | 350.0 |
| fluoromethyl | O=[N+]([O-])CCCCF | O=[N+]([O-])[CH-]CCCF | 350.4 |
| acetyl | CC(=O)CCC[N+](=O)[O-] | CC(=O)CC[CH-][N+](=O)[O-] | 350.4 |
| methoxymethyl | COCCCC[N+](=O)[O-] | COCCC[CH-][N+](=O)[O-] | 353.8 |
| bromo | O=[N+]([O-])CCCBr | O=[N+]([O-])[CH-]CCBr | 346.8 |
| methylsulfonyl | CS(=O)(=O)CCC[N+](=O)[O-] | CS(=O)(=O)CC[CH-][N+](=O)[O-] | 339.9 |